Computed oxime formation with NO by substituent (gas phase, 298.15 K, machine-learned potential, ±2 kJ/mol)

substituent	molecule	product	reaction enthalpy (kJ/mol)
trifluoromethoxy	C=C(C)CC(=O)COC(F)(F)F	C=C(C)CC(COC(F)(F)F)=NO + O	-52.9
4-cyanophenyl	C=C(C)CC(=O)Cc1ccc(C#N)cc1	C=C(C)CC(Cc1ccc(C#N)cc1)=NO + O	-48.7
H	C=C(C)CC(C)=O	C=C(C)CC(C)=NO + O	-48.1
4-aminophenyl	C=C(C)CC(=O)Cc1ccc(N)cc1	C=C(C)CC(Cc1ccc(N)cc1)=NO + O	-47.7
ethyl	C=C(C)CC(=O)CCC	C=C(C)CC(CCC)=NO + O	-43.3
2-hydroxyethyl	C=C(C)CC(=O)CCCO	C=C(C)CC(CCCO)=NO + O	-42.0
hydroxy	C=C(C)CC(=O)CO	C=C(C)CC(CO)=NO + O	-37.3